## Conformers (calculated, isolated molecules, atoms numbered as in the SMILES, hydrogens last, ±0.4 kJ/mol)

### CC(=O)[C@@H]1CCCC[C@H]1C(F)(F)F

{"conformer": "1", "shape": "C1-C2-C4-C5 -109°; C8-C9-C10-F11 60°; C2 on C4 equatorial; C10 on C9 equatorial", "delta_e_kj_per_mol": 0.0}
{"conformer": "2", "shape": "C1-C2-C4-C5 -52°; C8-C9-C10-F11 -58°; C2 on C4 axial; C10 on C9 axial", "delta_e_kj_per_mol": 5.6}
{"conformer": "3", "shape": "C1-C2-C4-C5 67°; C8-C9-C10-F11 63°; C2 on C4 equatorial; C10 on C9 equatorial", "delta_e_kj_per_mol": 7.9}
{"conformer": "4", "shape": "C1-C2-C4-C5 -75°; C8-C9-C10-F11 -174°; C2 on C4 axial; C10 on C9 axial", "delta_e_kj_per_mol": 8.3}
{"conformer": "5", "shape": "C1-C2-C4-C5 -90°; C8-C9-C10-F11 -64°", "delta_e_kj_per_mol": 16.4}

### O=C[C@@H]1CC[C@@H](c2ccc(Cl)cc2)C1=O

{"conformer": "1", "shape": "O1-C2-C3-C4 -2°; C5-C6-C7-C8 -177°", "delta_e_kj_per_mol": 0.0}
{"conformer": "2", "shape": "O1-C2-C3-C4 -5°; C5-C6-C7-C8 73°", "delta_e_kj_per_mol": 0.1}
{"conformer": "3", "shape": "O1-C2-C3-C4 -4°; C5-C6-C7-C8 0°", "delta_e_kj_per_mol": 0.1}
{"conformer": "4", "shape": "O1-C2-C3-C4 -3°; C5-C6-C7-C8 112°", "delta_e_kj_per_mol": 3.4}

### CCc1nc([N+](=O)[O-])co1

{"conformer": "1", "shape": "C1-C2-C3-N4 0°; N4-C5-N6-O7 0°", "delta_e_kj_per_mol": 0.0}
{"conformer": "2", "shape": "C1-C2-C3-N4 113°; N4-C5-N6-O7 179°", "delta_e_kj_per_mol": 1.3}
{"conformer": "3", "shape": "C1-C2-C3-N4 -180°; N4-C5-N6-O7 180°", "delta_e_kj_per_mol": 5.8}

### C=C(C)CC#Cc1ccc(Cl)cc1

{"conformer": "1", "shape": "C1-C2-C4-C5 0°", "delta_e_kj_per_mol": 0.0}
{"conformer": "2", "shape": "C1-C2-C4-C5 120°", "delta_e_kj_per_mol": 1.1}

### CC(C)(C)N(C(=O)O)c1ccccc1

{"conformer": "1", "shape": "C1-C2-N5-C6 -60°; C2-N5-C6-O7 1°; N5-C6-O8-H24 -179°; C2-N5-C9-C10 -92°", "delta_e_kj_per_mol": 0.0}
{"conformer": "2", "shape": "C1-C2-N5-C6 -177°; C2-N5-C6-O7 3°; N5-C6-O8-H24 -180°; C2-N5-C9-C10 86°", "delta_e_kj_per_mol": 0.2}
{"conformer": "3", "shape": "C1-C2-N5-C6 -64°; C2-N5-C6-O7 -3°; N5-C6-O8-H24 1°; C2-N5-C9-C10 -86°", "delta_e_kj_per_mol": 15.4}

### CCNC(=O)c1cccc(N(C)C)c1

{"conformer": "1", "shape": "C1-C2-N3-C4 -77°; C2-N3-C4-O5 -4°; N3-C4-C6-C7 24°; C9-C10-N11-C12 164°", "delta_e_kj_per_mol": 0.0}
{"conformer": "2", "shape": "C1-C2-N3-C4 78°; C2-N3-C4-O5 5°; N3-C4-C6-C7 -22°; C9-C10-N11-C12 164°", "delta_e_kj_per_mol": 0.2}
{"conformer": "3", "shape": "C1-C2-N3-C4 82°; C2-N3-C4-O5 0°; N3-C4-C6-C7 23°; C9-C10-N11-C12 -165°", "delta_e_kj_per_mol": 0.9}
{"conformer": "4", "shape": "C1-C2-N3-C4 -170°; C2-N3-C4-O5 4°; N3-C4-C6-C7 -22°; C9-C10-N11-C12 -18°", "delta_e_kj_per_mol": 1.9}
{"conformer": "5", "shape": "C1-C2-N3-C4 -78°; C2-N3-C4-O5 -5°; N3-C4-C6-C7 -153°; C9-C10-N11-C12 163°", "delta_e_kj_per_mol": 3.6}